# Enthalpies of isomers (calculated, isolated molecules, 298.15 K)

## C10H17NO2 (±0.2 kcal/mol)

| isomer | ΔH relative to the lowest isomer listed (kcal/mol) |
| --- | --- |
| CC[C@H]1C[C@H](NC(C)=O)CCC1=O | 0.8 |
| CC[C@H]1C[C@@H](NC(C)=O)CCC1=O | 0.0 |

## C14H13FO (±0.3 kcal/mol)

| isomer | ΔH relative to the lowest isomer listed (kcal/mol) |
| --- | --- |
| C#CC/C=C/OCC(=C)c1ccc(F)cc1 | 0.2 |
| C#CC/C=C\OCC(=C)c1ccc(F)cc1 | 0.0 |

## C9H11ClO2S (±0.6 kcal/mol)

| isomer | ΔH relative to the lowest isomer listed (kcal/mol) |
| --- | --- |
| SCOCOCc1ccc(Cl)cc1 | 17.1 |
| CS(=O)(=O)C[C@H](Cl)c1ccccc1 | 1.1 |
| CS(=O)(=O)CCc1cccc(Cl)c1 | 0.0 |
| CS(=O)(=O)Cc1cccc(CCl)c1 | 0.0 |

## C11H14N2O3 (±0.3 kcal/mol)

| isomer | ΔH relative to the lowest isomer listed (kcal/mol) |
| --- | --- |
| COc1ccc(CN(C)/C=C\[N+](=O)[O-])cc1 | 5.8 |
| COc1ccc(CN(C)/C=C/[N+](=O)[O-])cc1 | 0.0 |

## C8H12O4S (±0.2 kcal/mol)

| isomer | ΔH relative to the lowest isomer listed (kcal/mol) |
| --- | --- |
| COC(=O)[C@H]1CC[C@H]([S@](C)=O)C1=O | 0.8 |
| COC(=O)[C@H]1CC[C@@H]([S@@](C)=O)C1=O | 0.3 |
| COC(=O)[C@H]1CC[C@@H]([S@](C)=O)C1=O | 0.2 |
| COC(=O)[C@H]1CC[C@H]([S@@](C)=O)C1=O | 0.0 |

## C13H19N3O2 (±0.8 kcal/mol)

| isomer | ΔH relative to the lowest isomer listed (kcal/mol) |
| --- | --- |
| CC(=O)N[C@]1(CO)CCN[C@@H]1/C=C/c1cc[nH]c1 | 23.6 |
| CC(=O)N[C@]1(C)CNCN[C@@H]1Oc1ccccc1 | 12.0 |
| O=C(Nc1ccccc1)N[C@H](O)C1CCNCC1 | 0.0 |